Reaction enthalpies from bond strengths, calculated (gas phase, 298.15 K, bond dissociation enthalpies in kJ/mol, from a machine-learned potential, ±2 kJ/mol):

CC(=O)Oc1cnccn1 + hydrogen chloride, Cl -> chloromethane, CCl + O=COc1cnccn1: ΔH 65 kJ/mol
  broken: C-C in CC(=O)Oc1cnccn1 390, Cl-H in hydrogen chloride, Cl 431
  formed: C-Cl in chloromethane, CCl 350, C-H in O=COc1cnccn1 406